## Computed tautomeric equilibria (isolated molecules, 298.15 K, ±1.5 kJ/mol)

tautomer A: tautomer B | ΔH (A to B) (kJ/mol) | ΔG (A to B) (kJ/mol) | B at equilibrium (%)
C#CCNC(=O)CO: C#CCNC(O)C=O | 76.6 | 79.4 | <1
C#CCNC(=O)CO: C#CCN=C(O)CO | 53.0 | 57.5 | <1
C#CCNC(=O)CO: C#CCNC(O)=CO | 105.2 | 107.5 | <1